## Calculated bonds broken and formed (isolated molecules, 298.15 K, bond dissociation enthalpies in kJ/mol, ±2 kJ/mol)

CC(=O)NCC=CCC1CC1 + chloromethane (CCl) → N-methylacetamide (CNC(C)=O) + ClCC=CCC1CC1: ΔH 2 kJ/mol
  broken: N-C in CC(=O)NCC=CCC1CC1 338, C-Cl in chloromethane (CCl) 350
  formed: N-C in N-methylacetamide (CNC(C)=O) 394, C-Cl in ClCC=CCC1CC1 292